Proton affinities, computed (isolated molecules, 298.15 K, ±0.5 kcal/mol):

**CC(=O)ON1C=CCC1**

ion formed: atom; proton affinity (kcal/mol)
CC(=O)O[NH+]1C=CCC1: N; 219.7
CC(=O)[OH+]N1C=CCC1: O; 183.1

**C#Cc1cncc(Br)c1**

C#Cc1c[nH+]cc(Br)c1: N; 215.8

**C#Cc1csc(C(=O)O)n1**

C#Cc1csc(C(=O)O)[nH+]1: N; 211.8
C#Cc1csc(C(O)=[OH+])n1: O; 196.3
C#Cc1csc(C(=O)[OH2+])n1: O; 176.5